Computed proton affinities (gas phase, 298.15 K, ±0.02 eV)

**COCNC(=O)CC=O**

ion formed	atom	proton affinity (eV)
COCNC(=[OH+])CC=O	O	9.212

**O=CCC(O)O**

ion formed	atom	proton affinity (eV)
OC(O)CC=[OH+]	O	8.521

**CC(=O)NC=CCC#N**

ion formed	atom	proton affinity (eV)
CC(=[OH+])NC=CCC#N	O	9.161
CC(=O)NC=CCC#[NH+]	N	8.341

**Nc1ncsn1**

ion formed	atom	proton affinity (eV)
Nc1ncs[nH+]1	N	9.111
Nc1nsc[nH+]1	N	9.077
[NH3+]c1ncsn1	N	8.594

**CC(=O)CCOC=O**

ion formed	atom	proton affinity (eV)
CC(=[OH+])CCOC=O	O	8.970
CC(=O)CCOC=[OH+]	O	8.602

**C[Si](C)(C)NC(N)=O**

ion formed	atom	proton affinity (eV)
C[Si](C)(C)NC(N)=[OH+]	O	9.390